Bond lengths and angles (computed, gas phase, atoms numbered as in the SMILES, hydrogens last)

**C#CC/C(=C/c1cccs1)C1CC1**

| bond | length (Å) |
| --- | --- |
| C1#C2 | 1.205 |
| C2-C3 | 1.464 |
| C3-C4 | 1.511 |
| C4=C5 | 1.345 |
| C5-C6 | 1.451 |
| C6:C7 | 1.377 |
| C7:C8 | 1.416 |
| C8:C9 | 1.366 |
| C9:S10 | 1.710 |
| C4-C11 | 1.485 |
| C11-C12 | 1.503 |
| C12-C13 | 1.498 |
| S10:C6 | 1.730 |
| C13-C11 | 1.515 |

| angle | value (degrees) |
| --- | --- |
| C1-C2-C3 | 179.5 |
| C2-C3-C4 | 112.8 |
| C3-C4-C5 | 118.7 |
| C3-C4-C11 | 118.4 |
| C5-C4-C11 | 122.9 |
| C4-C5-C6 | 129.4 |
| C5-C6-C7 | 124.2 |
| C5-C6-S10 | 125.9 |
| C7-C6-S10 | 109.9 |
| C6-C7-C8 | 113.7 |
| C7-C8-C9 | 112.2 |
| C8-C9-S10 | 111.8 |
| C9-S10-C6 | 92.4 |
| C4-C11-C12 | 122.2 |

**C#CC/C(=C/c1ccncc1)C1CC1**

| bond | length (Å) |
| --- | --- |
| C1#C2 | 1.205 |
| C2-C3 | 1.458 |
| C3-C4 | 1.515 |
| C4=C5 | 1.341 |
| C5-C6 | 1.469 |
| C6:C7 | 1.396 |
| C7:C8 | 1.388 |
| C8:N9 | 1.336 |
| N9:C10 | 1.336 |
| C10:C11 | 1.388 |
| C4-C12 | 1.488 |
| C12-C13 | 1.499 |
| C13-C14 | 1.501 |
| C11:C6 | 1.395 |
| C14-C12 | 1.511 |

| angle | value (degrees) |
| --- | --- |
| C1-C2-C3 | 179.7 |
| C2-C3-C4 | 115.9 |
| C3-C4-C5 | 121.5 |
| C3-C4-C12 | 112.6 |
| C5-C4-C12 | 125.9 |
| C4-C5-C6 | 127.4 |
| C5-C6-C7 | 119.8 |
| C5-C6-C11 | 123.4 |
| C7-C6-C11 | 116.7 |
| C6-C7-C8 | 119.6 |
| C7-C8-N9 | 123.9 |
| C8-N9-C10 | 116.4 |
| N9-C10-C11 | 124.1 |
| C10-C11-C6 | 119.3 |